Effects of one substituent, calculated (isolated molecules, 298.15 K, ±0.02 eV)

**Bond dissociation enthalpy**

substituent: molecule, product, bond dissociation enthalpy (eV)
- hydroxy: CN(C)c1cccc2ccc(O)cc12, CN(C)c1cc[c]c2ccc(O)cc12 + [H], 4.921
- hydroxymethyl: CN(C)c1cccc2ccc(CO)cc12, CN(C)c1cc[c]c2ccc(CO)cc12 + [H], 4.926
- bromo: CN(C)c1cccc2ccc(Br)cc12, CN(C)c1cc[c]c2ccc(Br)cc12 + [H], 4.932
- formyl: CN(C)c1cccc2ccc(C=O)cc12, CN(C)c1cc[c]c2ccc(C=O)cc12 + [H], 4.937
- nitro: CN(C)c1cccc2ccc([N+](=O)[O-])cc12, CN(C)c1cc[c]c2ccc([N+](=O)[O-])cc12 + [H], 4.943

- vinyl: C=CCCCCCBr, [CH2]C=C + [CH2]CCCBr, 3.226
- ethynyl: C#CCCCCCBr, C#C[CH2] + [CH2]CCCBr, 3.396
- methylthio: CSCCCCCBr, [CH2]SC + [CH2]CCCBr, 3.524
- carboxy: O=C(O)CCCCCBr, [CH2]C(=O)O + [CH2]CCCBr, 3.738
- methyl: CCCCCCBr, [CH2]C + [CH2]CCCBr, 3.832

**Deprotonation enthalpy**

substituent: molecule, product, deprotonation enthalpy (eV)
- nitro: CC(=O)OC(C[N+](=O)[O-])C1CC1, [CH2-]C(=O)OC(C[N+](=O)[O-])C1CC1, 15.632
- cyano: CC(=O)OC(CC#N)C1CC1, [CH2-]C(=O)OC(CC#N)C1CC1, 15.634
- 2-hydroxyethyl: CC(=O)OC(CCCO)C1CC1, [CH2-]C(=O)OC(CCCO)C1CC1, 15.762
- chloromethyl: CC(=O)OC(CCCl)C1CC1, [CH2-]C(=O)OC(CCCl)C1CC1, 15.830
- H: CC(=O)OC(C)C1CC1, [CH2-]C(=O)OC(C)C1CC1, 16.105